## Reaction enthalpies from bond strengths, computed (gas phase, 298.15 K, bond dissociation enthalpies in kcal/mol, ±0.5 kcal/mol)

CCc1nc(CO)cs1 + chloromethane (CCl) → methane (C) + CC(Cl)c1nc(CO)cs1; broken H-C in CCc1nc(CO)cs1 85.6, C-Cl in chloromethane (CCl) 83.6; formed H-C in methane (C) 104.7, C-Cl in CC(Cl)c1nc(CO)cs1 68.7; ΔH 169.2 - 173.4 = -4.2 kcal/mol